# Reaction enthalpies from bond strengths, calculated (isolated molecules, 298.15 K, bond dissociation enthalpies in kcal/mol, ±0.5 kcal/mol)

FCC1CSCS1 + C (methane) -> CCF + C1CSCS1
Broken: C-C in FCC1CSCS1 84.8, C-H in C (methane) 104.7
Formed: C-C in CCF 92.8, C-H in C1CSCS1 91.4
ΔH = 189.5 - 184.2 = 5.3 kcal/mol

CN(C)COCS + CCl (chloromethane) -> C (methane) + CN(C)C(Cl)OCS
Broken: H-C in CN(C)COCS 93.7, C-Cl in CCl (chloromethane) 83.6
Formed: H-C in C (methane) 104.7, C-Cl in CN(C)C(Cl)OCS 85.3
ΔH = 177.3 - 190.0 = -12.7 kcal/mol